# Bond lengths and angles (computed, isolated molecules, atoms numbered as in the SMILES, hydrogens last)

## FC(F)(F)O[C@@H]1C=N1

bond: length (Å)
F1-C2: 1.331
C2-F3: 1.338
C2-F4: 1.318
C2-O5: 1.347
O5-C6: 1.410
C6-C7: 1.423
C7=N8: 1.264
N8-C6: 1.498

angle: value (degrees)
F1-C2-F3: 106.8
F1-C2-F4: 108.9
F1-C2-O5: 112.6
F3-C2-F4: 108.4
F3-C2-O5: 111.9
F4-C2-O5: 108.1
C2-O5-C6: 114.7
O5-C6-C7: 117.0
O5-C6-N8: 116.3
C7-C6-N8: 51.2
C6-C7-N8: 67.5
C7-N8-C6: 61.3

## O=C[C@@H](/C=C\[SiH3])c1ccncc1

bond: length (Å)
O1=C2: 1.205
C2-C3: 1.517
C3-C4: 1.503
C4=C5: 1.340
C5-Si6: 1.858
C3-C7: 1.516
C7:C8: 1.393
C8:C9: 1.389
C9:N10: 1.336
N10:C11: 1.334
C11:C12: 1.390
C12:C7: 1.390

angle: value (degrees)
O1-C2-C3: 124.6
C2-C3-C4: 112.3
C2-C3-C7: 108.2
C4-C3-C7: 110.8
C3-C4-C5: 125.4
C4-C5-Si6: 128.5
C3-C7-C8: 121.0
C3-C7-C12: 121.4
C8-C7-C12: 117.6
C7-C8-C9: 118.9
C8-C9-N10: 123.9
C9-N10-C11: 116.7
N10-C11-C12: 123.8
C11-C12-C7: 119.0

## CC(=O)N[C@@H]1C[C@@H]([P@@](C)CS)CCO1

bond: length (Å)
C1-C2: 1.507
C2=O3: 1.216
C2-N4: 1.371
N4-C5: 1.439
C5-C6: 1.524
C6-C7: 1.529
C7-P8: 1.845
P8-C9: 1.836
P8-C10: 1.851
C10-S11: 1.819
C7-C12: 1.529
C12-C13: 1.519
C13-O14: 1.421
O14-C5: 1.420

angle: value (degrees)
C1-C2-O3: 122.8
C1-C2-N4: 116.4
O3-C2-N4: 120.8
C2-N4-C5: 126.1
N4-C5-C6: 109.5
N4-C5-O14: 113.1
C6-C5-O14: 110.9
C5-C6-C7: 111.1
C6-C7-P8: 111.0
C6-C7-C12: 108.8
P8-C7-C12: 111.6
C7-P8-C9: 99.6
C7-P8-C10: 100.8
C9-P8-C10: 100.1

## CC(=O)N[C@@H]1C[C@@H]([P@](C)CS)CCO1

bond: length (Å)
C1-C2: 1.507
C2=O3: 1.222
C2-N4: 1.354
N4-C5: 1.441
C5-C6: 1.517
C6-C7: 1.531
C7-P8: 1.863
P8-C9: 1.833
P8-C10: 1.847
C10-S11: 1.820
C7-C12: 1.534
C12-C13: 1.521
C13-O14: 1.424
O14-C5: 1.411

angle: value (degrees)
C1-C2-O3: 122.2
C1-C2-N4: 116.1
O3-C2-N4: 121.7
C2-N4-C5: 120.9
N4-C5-C6: 112.5
N4-C5-O14: 105.1
C6-C5-O14: 110.7
C5-C6-C7: 110.4
C6-C7-P8: 111.9
C6-C7-C12: 108.2
P8-C7-C12: 110.8
C7-P8-C9: 101.0
C7-P8-C10: 100.3
C9-P8-C10: 101.3

## CC(=O)N[C@@H]1C[C@H]([P@@](C)CS)CCO1

bond: length (Å)
C1-C2: 1.508
C2=O3: 1.214
C2-N4: 1.372
N4-C5: 1.427
C5-C6: 1.520
C6-C7: 1.531
C7-P8: 1.846
P8-C9: 1.836
P8-C10: 1.850
C10-S11: 1.818
C7-C12: 1.528
C12-C13: 1.519
C13-O14: 1.419
O14-C5: 1.420

angle: value (degrees)
C1-C2-O3: 122.5
C1-C2-N4: 114.9
O3-C2-N4: 122.7
C2-N4-C5: 121.4
N4-C5-C6: 111.5
N4-C5-O14: 107.8
C6-C5-O14: 110.4
C5-C6-C7: 110.3
C6-C7-P8: 110.3
C6-C7-C12: 109.5
P8-C7-C12: 111.3
C7-P8-C9: 100.0
C7-P8-C10: 101.2
C9-P8-C10: 100.3

## O=C(Oc1ocnc1CSc1ccccn1)c1ncco1

bond: length (Å)
O1=C2: 1.192
C2-O3: 1.364
O3-C4: 1.352
C4:O5: 1.358
O5:C6: 1.352
C6:N7: 1.288
N7:C8: 1.396
C8-C9: 1.489
C9-S10: 1.805
S10-C11: 1.761
C11:C12: 1.402
C12:C13: 1.380
C13:C14: 1.395
C14:C15: 1.383
C15:N16: 1.342
C2-C17: 1.476
C17:N18: 1.294
N18:C19: 1.383
C19:C20: 1.354
C20:O21: 1.358
C8:C4: 1.349
N16:C11: 1.327
O21:C17: 1.349

angle: value (degrees)
O1-C2-O3: 125.3
O1-C2-C17: 125.0
O3-C2-C17: 109.7
C2-O3-C4: 115.1
O3-C4-O5: 116.8
O3-C4-C8: 133.1
O5-C4-C8: 109.9
C4-O5-C6: 103.2
O5-C6-N7: 114.9
C6-N7-C8: 104.8
N7-C8-C9: 120.8
N7-C8-C4: 107.2
C9-C8-C4: 132.0
C8-C9-S10: 115.2